Calculated vibrations (isolated molecules, harmonic)

CO/C(CF)=N\CN, C4H9FN2O:

Harmonic vibrations (cm^-1): 43, 69, 105, 156, 174, 207, 271, 319, 364, 391, 469, 596, 746, 822, 889, 907, 997, 1036, 1083, 1112, 1168, 1182, 1208, 1222, 1262, 1325, 1394, 1397, 1414, 1484, 1488, 1502, 1518, 1522, 1676, 1730, 3042, 3050, 3074, 3088, 3138, 3166, 3171, 3508, 3590
Zero-point energy: 88.7 kcal/mol
Entropy at 298.15 K (vibrations below 60 cm^-1 counted as 60): 400.6 J/(mol K)
Rotational constants (GHz): 3.635, 1.132, 0.917

C=C[C@@H](N/C=C\C=O)S(C)(=O)=O, C7H11NO3S:

Harmonic vibrations (cm^-1): 32, 49, 69, 93, 118, 183, 200, 208, 239, 286, 293, 335, 353, 404, 426, 439, 499, 522, 563, 636, 712, 762, 798, 861, 862, 961, 964, 969, 988, 993, 1021, 1028, 1034, 1052, 1147, 1159, 1217, 1247, 1293, 1324, 1326, 1350, 1374, 1407, 1430, 1457, 1463, 1465, 1514, 1634, 1691, 1704, 2986, 3037, 3062, 3157, 3168, 3178, 3191, 3193, 3232, 3250, 3406
Zero-point energy: 113.0 kcal/mol
Entropy at 298.15 K (vibrations below 60 cm^-1 counted as 60): 474.6 J/(mol K)
Rotational constants (GHz): 1.231, 0.596, 0.494

O=[N+]([O-])c1ccc2cccc(C3CC3)c2c1, C13H11NO2:

Harmonic vibrations (cm^-1): 42, 57, 73, 121, 127, 187, 217, 245, 314, 334, 348, 427, 459, 490, 510, 542, 554, 579, 633, 651, 706, 750, 772, 792, 804, 812, 832, 847, 861, 904, 923, 934, 939, 951, 987, 997, 1041, 1058, 1070, 1088, 1106, 1135, 1137, 1156, 1185, 1205, 1219, 1231, 1261, 1283, 1357, 1381, 1390, 1414, 1417, 1473, 1474, 1493, 1516, 1546, 1592, 1632, 1649, 1672, 3144, 3146, 3153, 3180, 3188, 3191, 3205, 3233, 3238, 3240, 3246
Zero-point energy: 133.0 kcal/mol
Entropy at 298.15 K (vibrations below 60 cm^-1 counted as 60): 469.6 J/(mol K)
Rotational constants (GHz): 0.826, 0.415, 0.282

C#CC[C@@](N)(Cl)C#N, C5H5ClN2:

Harmonic vibrations (cm^-1): 82, 113, 161, 187, 288, 330, 352, 361, 408, 470, 504, 577, 627, 654, 682, 816, 864, 950, 990, 1024, 1227, 1288, 1305, 1391, 1470, 1662, 2185, 2298, 3068, 3126, 3460, 3519, 3618
Zero-point energy: 57.3 kcal/mol
Entropy at 298.15 K (vibrations below 60 cm^-1 counted as 60): 380.3 J/(mol K)
Rotational constants (GHz): 2.691, 1.268, 1.073

COC(=O)/C=C\C=C/NC(C)=O, C8H11NO3:

Harmonic vibrations (cm^-1): 25, 28, 39, 66, 75, 145, 148, 152, 174, 222, 274, 336, 369, 426, 443, 512, 542, 605, 625, 671, 726, 771, 832, 837, 907, 973, 985, 1002, 1012, 1042, 1057, 1063, 1169, 1186, 1216, 1234, 1259, 1273, 1293, 1381, 1406, 1465, 1475, 1486, 1496, 1498, 1508, 1516, 1656, 1686, 1770, 1778, 3056, 3065, 3133, 3138, 3146, 3163, 3180, 3210, 3227, 3246, 3660
Zero-point energy: 115.9 kcal/mol
Entropy at 298.15 K (vibrations below 60 cm^-1 counted as 60): 488.5 J/(mol K)
Rotational constants (GHz): 4.078, 0.271, 0.255